Computed conformers (gas phase, atoms numbered as in the SMILES, hydrogens last, machine-learned potential, ±0.004 eV):

**Nc1ccc(C(=O)CC(=O)C(F)(F)F)cc1**

| conformer | shape | relative energy (eV) |
| --- | --- | --- |
| 1 | H17-N1-C2-C3 -160°; C4-C5-C6-O7 0°; C5-C6-C8-C9 178°; C6-C8-C9-O10 95°; C8-C9-C11-F12 161° | 0.000 |
| 2 | H17-N1-C2-C3 160°; C4-C5-C6-O7 -178°; C5-C6-C8-C9 179°; C6-C8-C9-O10 103°; C8-C9-C11-F12 -101° | 0.000 |
| 3 | H17-N1-C2-C3 -159°; C4-C5-C6-O7 -176°; C5-C6-C8-C9 68°; C6-C8-C9-O10 -115°; C8-C9-C11-F12 171° | 0.009 |
| 4 | H17-N1-C2-C3 23°; C4-C5-C6-O7 -3°; C5-C6-C8-C9 -69°; C6-C8-C9-O10 117°; C8-C9-C11-F12 70° | 0.013 |

**C(/C=C/Oc1ccccc1)=N/c1ccco1**

| conformer | shape | relative energy (eV) |
| --- | --- | --- |
| 1 | N11-C1-C2-C3 180°; C2-C3-O4-C5 -3°; C3-O4-C5-C6 104°; C1-N11-C12-C13 -178° | 0.000 |
| 2 | N11-C1-C2-C3 -180°; C2-C3-O4-C5 161°; C3-O4-C5-C6 148°; C1-N11-C12-C13 178° | 0.008 |